## Computed enthalpies of homolysis (gas phase, 298.15 K, ±2 kJ/mol)

### COCc1ccc(C=O)cc1

bond,radicals formed,enthalpy of homolysis (kJ/mol)
C-O,C[O] + [CH2]c1ccc(C=O)cc1,300.1
C-H,CO[CH]c1ccc(C=O)cc1 + [H],339.4
C-O,[CH3] + [O]Cc1ccc(C=O)cc1,350.1
C-H,COCc1ccc([C]=O)cc1 + [H],380.3
C-H,[CH2]OCc1ccc(C=O)cc1 + [H],405.3
C-C,[CH2]OC + O=Cc1cc[c]cc1,415.5
C-C,COCc1cc[c]cc1 + [CH]=O,416.1
C-H,COCc1[c]cc(C=O)cc1 + [H],471.2
C-H,COCc1c[c]c(C=O)cc1 + [H],473.4

### COCc1ccc(CC(C)=O)cc1

bond,radicals formed,enthalpy of homolysis (kJ/mol)
C-C,[CH2]c1ccc(COC)cc1 + C[C]=O,297.1
C-O,C[O] + [CH2]c1ccc(CC(C)=O)cc1,304.2
C-H,CO[CH]c1ccc(CC(C)=O)cc1 + [H],347.4
C-H,COCc1ccc([CH]C(C)=O)cc1 + [H],349.4
C-O,[CH3] + CC(=O)Cc1ccc(C[O])cc1,349.9
C-C,COCc1ccc(C[C]=O)cc1 + [CH3],354.9
C-H,[CH2]C(=O)Cc1ccc(COC)cc1 + [H],403.1
C-H,[CH2]OCc1ccc(CC(C)=O)cc1 + [H],404.6
C-C,COCc1cc[c]cc1 + [CH2]C(C)=O,406.5
C-C,[CH2]OC + CC(=O)Cc1cc[c]cc1,415.4
C-H,COCc1c[c]c(CC(C)=O)cc1 + [H],470.6
C-H,COCc1[c]cc(CC(C)=O)cc1 + [H],471.6

### COCc1ccc(N)cc1

bond,radicals formed,enthalpy of homolysis (kJ/mol)
C-O,C[O] + [CH2]c1ccc(N)cc1,301.7
C-O,[CH3] + Nc1ccc(C[O])cc1,350.2
C-H,CO[CH]c1ccc(N)cc1 + [H],350.3
N-H,COCc1ccc([NH])cc1 + [H],378.6
C-H,[CH2]OCc1ccc(N)cc1 + [H],402.7
C-C,[CH2]OC + Nc1cc[c]cc1,417.9
C-N,COCc1cc[c]cc1 + [NH2],435.8
C-H,COCc1[c]cc(N)cc1 + [H],470.7
C-H,COCc1c[c]c(N)cc1 + [H],472.8

### COCc1ccc(OC(F)(F)F)cc1

bond,radicals formed,enthalpy of homolysis (kJ/mol)
C-O,C[O] + [CH2]c1ccc(OC(F)(F)F)cc1,303.0
C-O,COCc1ccc([O])cc1 + F[C](F)F,337.0
C-H,CO[CH]c1ccc(OC(F)(F)F)cc1 + [H],348.4
C-O,[CH3] + [O]Cc1ccc(OC(F)(F)F)cc1,351.4
C-H,[CH2]OCc1ccc(OC(F)(F)F)cc1 + [H],405.4
C-C,[CH2]OC + FC(F)(F)Oc1cc[c]cc1,414.5
C-O,COCc1cc[c]cc1 + [O]C(F)(F)F,461.1
C-H,COCc1[c]cc(OC(F)(F)F)cc1 + [H],473.4
C-H,COCc1c[c]c(OC(F)(F)F)cc1 + [H],475.8
C-F,COCc1ccc(O[C](F)F)cc1 + [F],530.5

### COCc1ccc(OC)cc1

bond,radicals formed,enthalpy of homolysis (kJ/mol)
C-O,COCc1ccc([O])cc1 + [CH3],268.7
C-O,C[O] + [CH2]c1ccc(OC)cc1,303.9
C-O,[CH3] + COc1ccc(C[O])cc1,350.6
C-H,CO[CH]c1ccc(OC)cc1 + [H],351.0
C-H,[CH2]OCc1ccc(OC)cc1 + [H],403.3
C-H,[CH2]Oc1ccc(COC)cc1 + [H],408.1
C-C,[CH2]OC + COc1cc[c]cc1,418.1
C-O,COCc1cc[c]cc1 + C[O],426.3
C-H,COCc1[c]cc(OC)cc1 + [H],470.4
C-H,COCc1c[c]c(OC)cc1 + [H],470.9

### COCc1ccc([N+](=O)[O-])cc1

bond,radicals formed,enthalpy of homolysis (kJ/mol)
C-O,C[O] + [CH2]c1ccc([N+](=O)[O-])cc1,302.0
C-N,COCc1cc[c]cc1 + O=[N+][O-],309.7
C-H,CO[CH]c1ccc([N+](=O)[O-])cc1 + [H],339.6
C-O,[CH3] + [O]Cc1ccc([N+](=O)[O-])cc1,351.8
C-H,[CH2]OCc1ccc([N+](=O)[O-])cc1 + [H],405.8
C-C,[CH2]OC + O=[N+]([O-])c1cc[c]cc1,417.8
C-H,COCc1[c]cc([N+](=O)[O-])cc1 + [H],473.8
C-H,COCc1c[c]c([N+](=O)[O-])cc1 + [H],483.2